# Heats of reaction, computed (isolated molecules, 298.15 K, machine-learned potential, ±0.6 kcal/mol)

{"reaction": "Clc1coc(Br)n1 + hydrogen chloride, Cl -> Clc1coc(Cl)n1 + hydrogen bromide, Br", "type": "exchange of bromine for chlorine", "reaction_enthalpy_kcal_per_mol": 0.5, "gibbs_energy_of_reaction_kcal_per_mol": 0.5, "log10_k": -0.4}
{"reaction": "Clc1coc(Br)n1 + chlorine, ClCl -> Clc1nc(Br)oc1Cl + hydrogen chloride, Cl", "type": "chlorination of the aromatic ring", "reaction_enthalpy_kcal_per_mol": -24.3, "gibbs_energy_of_reaction_kcal_per_mol": -23.9, "log10_k": 17.6}
{"reaction": "Clc1coc(Br)n1 + nitric acid, O[N+](=O)[O-] -> O=[N+]([O-])c1oc(Br)nc1Cl + water, O", "type": "nitration of the aromatic ring with nitric acid", "reaction_enthalpy_kcal_per_mol": -19.1, "gibbs_energy_of_reaction_kcal_per_mol": -17.9, "log10_k": 13.1}
{"reaction": "CP(C)COS(=O)(=O)O + chlorine, ClCl -> CP(CCl)COS(=O)(=O)O + hydrogen chloride, Cl", "type": "chlorination of a saturated carbon", "reaction_enthalpy_kcal_per_mol": -25.9, "gibbs_energy_of_reaction_kcal_per_mol": -24.9, "log10_k": 18.3}
{"reaction": "CP(C)COS(=O)(=O)O + chlorine, ClCl -> CP(C)C(Cl)OS(=O)(=O)O + hydrogen chloride, Cl", "type": "chlorination of a saturated carbon", "reaction_enthalpy_kcal_per_mol": -27.7, "gibbs_energy_of_reaction_kcal_per_mol": -27.1, "log10_k": 19.8}
{"reaction": "CP(C)COS(=O)(=O)O + water, O -> CP(C)CO + O=S(=O)(O)O", "type": "hydrolysis of the sulfonate or sulfate", "reaction_enthalpy_kcal_per_mol": 6.2, "gibbs_energy_of_reaction_kcal_per_mol": 4.9, "log10_k": -3.6}
{"reaction": "C=CCC[SiH2]C(C)(C)C + chlorine, ClCl -> C=CCC[SiH2]C(C)(C)CCl + hydrogen chloride, Cl", "type": "chlorination of a saturated carbon", "reaction_enthalpy_kcal_per_mol": -29.1, "gibbs_energy_of_reaction_kcal_per_mol": -28.7, "log10_k": 21.1}
{"reaction": "C=CCC[SiH2]C(C)(C)C + chlorine, ClCl -> C=CC(Cl)C[SiH2]C(C)(C)C + hydrogen chloride, Cl", "type": "chlorination of a saturated carbon", "reaction_enthalpy_kcal_per_mol": -31.2, "gibbs_energy_of_reaction_kcal_per_mol": -30.5, "log10_k": 22.3}
{"reaction": "C=CCC[SiH2]C(C)(C)C + hydrogen chloride, Cl -> CC(Cl)CC[SiH2]C(C)(C)C", "type": "addition of hydrogen chloride to the C=C bond", "reaction_enthalpy_kcal_per_mol": -18.5, "gibbs_energy_of_reaction_kcal_per_mol": -7.6, "log10_k": 5.6}
{"reaction": "C=CCC[SiH2]C(C)(C)C + bromine, BrBr -> CC(C)(C)[SiH2]CCC(Br)CBr", "type": "addition of bromine to the C=C bond", "reaction_enthalpy_kcal_per_mol": -30.2, "gibbs_energy_of_reaction_kcal_per_mol": -17.5, "log10_k": 12.8}
{"reaction": "COc1cc(O)no1 + chlorine, ClCl -> COc1onc(O)c1Cl + hydrogen chloride, Cl", "type": "chlorination of the aromatic ring", "reaction_enthalpy_kcal_per_mol": -22.6, "gibbs_energy_of_reaction_kcal_per_mol": -22.6, "log10_k": 16.5}
{"reaction": "COc1cc(O)no1 + nitric acid, O[N+](=O)[O-] -> COc1onc(O)c1[N+](=O)[O-] + water, O", "type": "nitration of the aromatic ring with nitric acid", "reaction_enthalpy_kcal_per_mol": -26.0, "gibbs_energy_of_reaction_kcal_per_mol": -24.4, "log10_k": 17.9}
{"reaction": "COc1cc(O)no1 + chlorine, ClCl -> Oc1cc(OCCl)on1 + hydrogen chloride, Cl", "type": "chlorination of a saturated carbon", "reaction_enthalpy_kcal_per_mol": -28.0, "gibbs_energy_of_reaction_kcal_per_mol": -27.5, "log10_k": 20.1}
{"reaction": "CSC(=O)Cc1ccc(F)cc1 + methane, C -> CSC(C)=O + Cc1ccc(F)cc1", "type": "exchange of groups with methane", "reaction_enthalpy_kcal_per_mol": 2.0, "gibbs_energy_of_reaction_kcal_per_mol": -1.6, "log10_k": 1.2}
{"reaction": "CSC(=O)Cc1ccc(F)cc1 + nitric acid, O[N+](=O)[O-] -> CSC(=O)Cc1ccc(F)cc1[N+](=O)[O-] + water, O", "type": "nitration of the aromatic ring with nitric acid", "reaction_enthalpy_kcal_per_mol": -27.2, "gibbs_energy_of_reaction_kcal_per_mol": -25.1, "log10_k": 18.4}
{"reaction": "CSC(=O)Cc1ccc(F)cc1 + nitric acid, O[N+](=O)[O-] -> CSC(=O)Cc1ccc(F)c([N+](=O)[O-])c1 + water, O", "type": "nitration of the aromatic ring with nitric acid", "reaction_enthalpy_kcal_per_mol": -23.2, "gibbs_energy_of_reaction_kcal_per_mol": -21.6, "log10_k": 15.9}
{"reaction": "CSC(=O)Cc1ccc(F)cc1 + chlorine, ClCl -> CSC(=O)C(Cl)c1ccc(F)cc1 + hydrogen chloride, Cl", "type": "chlorination of a saturated carbon", "reaction_enthalpy_kcal_per_mol": -25.6, "gibbs_energy_of_reaction_kcal_per_mol": -24.9, "log10_k": 18.2}
{"reaction": "O=C(CO)NO + water, O -> hydroxylamine, NO + O=C(O)CO", "type": "hydrolysis of the C(=O)-N bond", "reaction_enthalpy_kcal_per_mol": 2.2, "gibbs_energy_of_reaction_kcal_per_mol": 0.8, "log10_k": -0.6}
{"reaction": "O=C(CO)NO + chlorine, ClCl -> O=C(NO)C(O)Cl + hydrogen chloride, Cl", "type": "chlorination of a saturated carbon", "reaction_enthalpy_kcal_per_mol": -31.1, "gibbs_energy_of_reaction_kcal_per_mol": -30.6, "log10_k": 22.4}
{"reaction": "O=C(CO)NO + methane, C -> ethanol, CCO + O=CNO", "type": "exchange of groups with methane", "reaction_enthalpy_kcal_per_mol": 8.8, "gibbs_energy_of_reaction_kcal_per_mol": 6.7, "log10_k": -4.9}
{"reaction": "O=C(CO)NO + methane, C -> CC(=O)NO + methanol, CO", "type": "exchange of groups with methane", "reaction_enthalpy_kcal_per_mol": 4.5, "gibbs_energy_of_reaction_kcal_per_mol": 2.2, "log10_k": -1.6}